Geometry, calculated (gas phase, Å, at the energy minimum)

C=C(C)/C=N/C(=O)CC1CCC1, C10H15NO:

27
C10H15NO
N -1.4537 0.5367 -0.1695
H -4.8803 0.3253 2.7340
H -5.2727 -0.1482 0.3792
H 2.4550 1.1182 -1.3162
H -4.2262 0.8146 -0.6823
C 3.1314 -0.9134 -1.7119
C 2.1978 0.1022 -1.0170
C -1.9699 0.6431 0.9947
H 3.5026 -0.6726 -2.7059
H -3.1745 0.7645 3.2988
H 4.6015 -1.6664 -0.1583
H 2.6763 -1.9047 -1.7314
C 2.9069 -0.2338 0.3135
H 0.4285 -1.1199 -0.8215
C -3.8417 0.4970 2.4905
H -3.8639 -0.8739 -0.4206
C 4.0954 -0.7718 -0.5130
C -0.0765 0.8607 -0.2628
O 0.3979 1.8471 0.2514
C -3.3880 0.3876 1.2343
H -1.3618 0.9307 1.8563
H 4.8341 0.0076 -0.6920
H 0.3486 0.0168 -2.1415
C -4.2458 0.0227 0.0652
C 0.7065 -0.1035 -1.1147
H 2.3905 -1.0463 0.8284
H 3.0819 0.5795 1.0125

Rotational constants (GHz): 2.593, 0.344, 0.333

CN(C)c1ccc(CF)[nH]1, C7H11FN2:

21
C7H11FN2
N -1.5017 0.6006 0.3785
H 2.5915 0.2446 -1.8137
H 3.2037 -0.8442 1.7714
H 0.4457 -0.6826 1.6620
H -3.2484 -0.3472 1.0128
C 1.7973 0.1666 -1.0909
H -2.5534 -1.0411 -0.4702
C -2.3185 -0.6025 0.5080
N 0.6693 -0.3437 0.7447
C -0.1969 0.3419 -0.0604
H -1.7995 -1.3499 1.1026
F 2.7743 -2.5538 0.8308
H 0.0696 1.2307 -2.0447
C 1.8916 -0.4680 0.1212
C -2.1752 1.5973 -0.4337
H 3.9197 -1.0350 0.1556
H -2.3660 1.2433 -1.4558
H -1.5691 2.4984 -0.4828
C 3.0199 -1.1773 0.7494
C 0.4762 0.6831 -1.2135
H -3.1301 1.8388 0.0287

Rotational constants (GHz): 2.966, 0.743, 0.633

CC(C)(C)CC(=O)CC(O)O, C8H16O3:

27
C8H16O3
H 0.1831 -2.1203 -0.8661
C -0.7059 2.3437 -1.7679
H 1.1107 -3.1033 1.1986
C 0.8489 0.3260 1.4995
H -1.8094 3.2311 -0.4642
C 0.4278 -1.0522 0.9924
C -0.3711 -0.1230 -1.2530
C 0.2643 1.1755 -1.7090
H 1.3630 -2.1057 2.6334
H 0.8579 0.3276 2.5902
H -0.2068 3.2215 -2.1823
O -1.5435 -0.3653 -1.4782
H -1.7047 -0.6252 1.1028
O -1.0901 2.5958 -0.4297
C 0.5054 -1.1271 -0.5506
C -0.9896 -1.3607 1.4675
H 0.6675 0.9959 -2.7093
O -1.8062 2.1114 -2.5869
H 2.4110 -1.9063 1.2264
H 1.1026 1.4282 -1.0622
H 1.5438 -0.9797 -0.8570
H 0.1650 1.1081 1.1696
H 1.8559 0.5785 1.1600
C 1.3861 -2.1058 1.5431
H -2.1336 1.2317 -2.3455
H -1.3117 -2.3434 1.1205
H -1.0203 -1.3568 2.5579

Rotational constants (GHz): 2.056, 0.629, 0.591

C1CCO[C@H]2[C@H](CC1)C[C@H]1CCC[C@H]12, C13H22O:

36
C13H22O
H 2.0957 0.8146 -3.1754
C -0.9301 -2.3670 2.6429
C 1.6474 0.8767 -2.1827
C 0.8106 2.4643 0.6240
C -1.1807 -0.3913 1.2826
C 0.4246 -0.0457 -2.1808
H 2.7630 2.4963 -0.2430
H -2.0252 -0.8992 -1.5316
C -0.0173 -0.6050 -0.8379
H -1.8655 -2.2575 3.1978
H -0.2844 -3.0396 3.2066
H 1.1650 2.8831 1.5678
H -1.9641 0.2223 1.7285
C -0.3968 0.4149 0.2336
H 1.8098 3.9474 -0.4962
C 1.3749 2.3634 -1.8833
C -1.2889 -1.4475 -0.9366
H 0.6323 -0.8977 -2.8335
O 0.7224 1.0648 0.8071
H -1.0593 1.1627 -0.2202
C -1.7760 -1.6061 0.5101
H -1.9072 -3.6960 1.1798
C -1.2230 -2.8493 1.2262
H -0.4203 0.4823 -2.6375
C 1.7607 2.8546 -0.4901
H -0.2867 -3.1570 0.7513
H -0.2625 -0.3646 3.2787
H 2.3959 0.4930 -1.4855
H 0.7934 -1.2145 -0.4219
H -0.1845 2.8799 0.4303
H -1.1246 -2.4071 -1.4294
H -2.8648 -1.6122 0.5611
C -0.3067 -0.9959 2.3934
H 1.9361 2.9618 -2.6025
H 0.3200 2.5894 -2.0692
H 0.7168 -1.1183 2.0354

Rotational constants (GHz): 1.339, 0.482, 0.391

O=C(O)CO, C2H4O3:

9
C2H4O3
H -0.8141 0.0913 1.3960
O 0.0666 -1.6620 0.7661
H 0.9352 -1.6225 0.3488
O 1.4248 0.1131 -0.7178
C 0.3214 0.4331 -0.3577
C -0.5661 -0.4480 0.4792
H -1.4965 -0.6117 -0.0687
H 0.3804 2.1007 -1.1915
O -0.2515 1.6061 -0.6545

Rotational constants (GHz): 10.795, 4.098, 3.026

C=C(/C=C/CN)P(C)C, C7H14NP:

23
C7H14NP
H 0.8680 3.4261 0.3685
N -1.6400 -3.6774 -0.5309
H 0.5709 -1.0000 -1.9083
H -0.7733 -1.3051 0.8213
H 1.0018 1.3502 2.8724
C 0.4334 1.5906 -1.7713
H -0.8774 3.6250 0.0831
C 0.1251 0.7764 -0.7472
C -0.3168 -1.6061 -0.1180
H 0.2216 -3.2460 -1.3586
H 0.6945 1.1763 -2.7379
C 0.1450 -0.6744 -0.9623
H 2.0037 1.3548 1.4033
P -0.4031 1.3803 0.8976
C -0.3100 -3.0735 -0.4222
H 0.4224 2.6666 -1.6872
H 0.2303 -3.6171 0.3546
H 1.1995 -0.1329 1.9363
C -0.1285 3.1844 0.7393
H -0.2517 3.6233 1.7290
H -2.1189 -3.6248 0.3590
C 1.1033 0.9485 1.8647
H -2.1997 -3.1450 -1.1851

Rotational constants (GHz): 2.507, 0.656, 0.586